## Calculated bond strengths (gas phase, 298.15 K, some bonds left out, ±2 kJ/mol)

### O=S(=O)(Nc1ccc[nH]1)C1CCCCN1

bond,radicals formed,bond dissociation enthalpy (kJ/mol)
N-S,O=[S](=O)C1CCCCN1 + [NH]c1ccc[nH]1,182.2
N-H,O=S(=O)([N]c1ccc[nH]1)C1CCCCN1 + [H],314.1
N-H,O=S(=O)(NC1=CC=C[N]1)C1CCCCN1 + [H],350.2
C-H,O=S(=O)(Nc1ccc[nH]1)[C]1CCCCN1 + [H],355.3
C-H,O=S(=O)(Nc1ccc[nH]1)C1CCC[CH]N1 + [H],380.6
N-H,O=S(=O)(Nc1ccc[nH]1)C1CCCC[N]1 + [H],389.6
C-H,O=S(=O)(Nc1ccc[nH]1)C1C[CH]CCN1 + [H],401.7
C-H,O=S(=O)(Nc1ccc[nH]1)C1CC[CH]CN1 + [H],417.4
C-N,[NH]S(=O)(=O)C1CCCCN1 + [c]1ccc[nH]1,462.2
C-H,O=S(=O)(Nc1c[c]c[nH]1)C1CCCCN1 + [H],488.6
C-H,O=S(=O)(Nc1cc[c][nH]1)C1CCCCN1 + [H],493.1
C-H,O=S(=O)(Nc1[c]cc[nH]1)C1CCCCN1 + [H],500.2

### CC(C)C1C=CC1

bond,radicals formed,bond dissociation enthalpy (kJ/mol)
C-C,C[CH]C + [CH]1C=CC1,332.8
C-C,[CH3] + C[CH]C1C=CC1,370.0
C-H,CC(C)[C]1C=CC1 + [H],373.9
C-H,CC(C)C1[CH]C=C1 + [H],380.6
C-H,C[C](C)C1C=CC1 + [H],405.4
C-H,[CH2]C(C)C1C=CC1 + [H],425.6
C-H,CC(C)C1[C]=CC1 + [H],465.0
C-H,CC(C)C1C=[C]C1 + [H],465.0

### c1ccc(CC2CO2)cc1

bond,radicals formed,bond dissociation enthalpy (kJ/mol)
C-C,[CH2]c1ccccc1 + [CH]1CO1,351.9
C-H,[CH](c1ccccc1)C1CO1 + [H],366.0
C-C,[c]1ccccc1 + [CH2]C1CO1,420.7
C-H,c1ccc(C[C]2CO2)cc1 + [H],432.0
C-H,[CH]1OC1Cc1ccccc1 + [H],434.0
C-H,[c]1ccccc1CC1CO1 + [H],470.4
C-H,[c]1cccc(CC2CO2)c1 + [H],470.6
C-H,[c]1ccc(CC2CO2)cc1 + [H],472.0

### CC(C)(C)C(=O)C(=O)Cl

bond,radicals formed,bond dissociation enthalpy (kJ/mol)
C-C,CC(C)(C)[C]=O + O=[C]Cl,295.5
C-C,[CH3] + C[C](C)C(=O)C(=O)Cl,317.9
C-Cl,CC(C)(C)C(=O)[C]=O + [Cl],327.7
C-C,C[C](C)C + O=[C]C(=O)Cl,339.2
C-H,[CH2]C(C)(C)C(=O)C(=O)Cl + [H],423.5

### O=C1CCC(c2cccs2)N1

bond,radicals formed,bond dissociation enthalpy (kJ/mol)
C-H,O=C1CC[C](c2cccs2)N1 + [H],330.6
C-H,O=C1[CH]CC(c2cccs2)N1 + [H],400.0
C-H,O=C1C[CH]C(c2cccs2)N1 + [H],413.1
C-C,O=C1CC[CH]N1 + [c]1cccs1,426.9
N-H,O=C1CCC(c2cccs2)[N]1 + [H],459.3
C-H,O=C1CCC(c2c[c]cs2)N1 + [H],483.4
C-H,O=C1CCC(c2[c]ccs2)N1 + [H],483.5
C-H,O=C1CCC(c2cc[c]s2)N1 + [H],492.1

### CC#CC(C)O

bond,radicals formed,bond dissociation enthalpy (kJ/mol)
C-C,CC#C[CH]O + [CH3],316.7
C-O,CC#C[CH]C + [OH],346.1
C-H,CC#C[C](C)O + [H],347.0
C-H,[CH2]C#CC(C)O + [H],381.2
C-H,[CH2]C(O)C#CC + [H],432.5
O-H,CC#CC(C)[O] + [H],449.1
C-C,[C]#CC + C[CH]O,497.2
C-C,[CH3] + [C]#CC(C)O,525.9

### C=Cc1ccnn1[Si](C)(C)CC(C)(C)C

bond,radicals formed,bond dissociation enthalpy (kJ/mol)
C-C,[CH2][Si](C)(C)n1nccc1C=C + C[C](C)C,348.2
C-C,C=Cc1ccnn1[Si](C)(C)C[C](C)C + [CH3],351.1
C-Si,C=Cc1ccnn1[Si](C)C + [CH2]C(C)(C)C,379.6
C-Si,C=Cc1ccnn1[Si](C)CC(C)(C)C + [CH3],387.6
C-H,C=Cc1ccnn1[Si](C)(C)[CH]C(C)(C)C + [H],400.9
C-H,[CH2][Si](C)(CC(C)(C)C)n1nccc1C=C + [H],423.9
C-H,[CH2]C(C)(C)C[Si](C)(C)n1nccc1C=C + [H],426.0
C-H,C=[C]c1ccnn1[Si](C)(C)CC(C)(C)C + [H],429.1
N-Si,C=CC1=CC=N[N]1 + C[Si](C)CC(C)(C)C,443.9
C-H,[CH]=Cc1ccnn1[Si](C)(C)CC(C)(C)C + [H],468.1
C-H,C=Cc1c[c]nn1[Si](C)(C)CC(C)(C)C + [H],486.9
C-H,C=Cc1[c]cnn1[Si](C)(C)CC(C)(C)C + [H],500.9
C-C,[CH]=C + CC(C)(C)C[Si](C)(C)n1[c]ccn1,505.5

### COCNC(=O)N[SiH3]

bond,radicals formed,bond dissociation enthalpy (kJ/mol)
C-O,C[O] + [CH2]NC(=O)N[SiH3],351.5
C-O,[CH3] + [O]CNC(=O)N[SiH3],354.5
Si-H,COCNC(=O)N[SiH2] + [H],387.6
C-N,[CH2]OC + [NH]C(=O)N[SiH3],391.0
C-H,CO[CH]NC(=O)N[SiH3] + [H],397.7
C-H,[CH2]OCNC(=O)N[SiH3] + [H],405.2
C-N,COC[NH] + O=[C]N[SiH3],406.2
C-N,COCN[C]=O + [NH][SiH3],434.9
N-H,COC[N]C(=O)N[SiH3] + [H],443.0
N-Si,COCNC([NH])=O + [SiH3],451.6
N-H,COCNC(=O)[N][SiH3] + [H],462.6